Calculated forces (eV/Å, ±0.009) and positions (Å), a distorted molecule. Atoms in the order of the SMILES, hydrogens last

C=C(C)COC(=O)OCCCO

Energy above the relaxed shape: 2.74 eV

| atom | Fx (eV/Å) | Fy (eV/Å) | Fz (eV/Å) | x (Å) | y (Å) | z (Å) |
| --- | --- | --- | --- | --- | --- | --- |
| C1 | 8.90 | -7.17 | -6.62 | 2.03 | -3.24 | -0.44 |
| C2 | -9.21 | 8.20 | 2.46 | 1.10 | -2.49 | -0.47 |
| C3 | -2.07 | -3.55 | -0.40 | 0.44 | -2.09 | 0.83 |
| C4 | -0.61 | 0.11 | -3.27 | 0.47 | -1.80 | -1.61 |
| O5 | 0.02 | -1.90 | 1.09 | 0.55 | -0.29 | -1.62 |
| C6 | -5.18 | -1.06 | -0.39 | -0.55 | 0.28 | -1.20 |
| O7 | 4.78 | 1.97 | -0.10 | -1.73 | -0.25 | -1.07 |
| O8 | 1.53 | -0.72 | -0.32 | -0.33 | 1.59 | -1.10 |
| C9 | -2.01 | 0.37 | -0.55 | -1.32 | 2.41 | -0.55 |
| C10 | 0.57 | 2.04 | 1.86 | -1.45 | 2.18 | 0.91 |
| C11 | -1.64 | 4.31 | -1.72 | -0.11 | 2.47 | 1.66 |
| O12 | 2.55 | -2.13 | -3.23 | 0.88 | 1.59 | 1.57 |
| H13 | -1.12 | 1.05 | 2.88 | 2.52 | -3.59 | -1.54 |
| H14 | 0.81 | -1.02 | 2.37 | 2.43 | -3.80 | 0.30 |
| H15 | 0.44 | -0.21 | -0.42 | -0.66 | -2.20 | 0.80 |
| H16 | 0.96 | 3.86 | 0.72 | 0.52 | -1.14 | 1.14 |
| H17 | 0.50 | -0.33 | 0.16 | 0.72 | -2.70 | 1.67 |
| H18 | -0.17 | 0.00 | 0.24 | 1.05 | -2.02 | -2.52 |
| H19 | 1.76 | 0.37 | 1.02 | -0.63 | -2.06 | -1.87 |
| H20 | 0.11 | 0.08 | -0.18 | -2.28 | 2.14 | -1.00 |
| H21 | 0.14 | -0.70 | 0.56 | -1.09 | 3.45 | -0.87 |
| H22 | 1.03 | -1.56 | -0.61 | -2.21 | 2.96 | 1.32 |
| H23 | -0.77 | -0.42 | -0.21 | -1.69 | 1.17 | 1.18 |
| H24 | -0.18 | -1.69 | 0.57 | 0.19 | 3.56 | 1.29 |
| H25 | -0.59 | 0.09 | 1.64 | -0.28 | 2.61 | 2.68 |
| H26 | -0.56 | 0.01 | 2.47 | 1.15 | 1.53 | 0.58 |